# Computed electron affinities of radicals (isolated molecules, 298.15 K, machine-learned potential, ±0.5 kcal/mol)

radical,anion,electron affinity (kcal/mol)
OC(C[S])C(O)C1CC1,OC(C[S-])C(O)C1CC1,61.4
[O]C(C(O)CS)C1CC1,[O-]C(C(O)CS)C1CC1,65.5